**Calculated geometry of C=C[C@@H](CC(C)=O)OC/C=C/C1CCC1, C13H20O2 (isolated molecules, Å, at the energy minimum)**

Rotational constants (GHz): 0.841, 0.273, 0.227

35
C=C[C@@H](CC(C)=O)OC/C=C/C1CCC1
C -2.68 -3.80 -0.79
C -2.37 -2.68 -0.13
C -2.16 -1.36 -0.80
C -3.19 -0.33 -0.33
C -2.95 0.98 -1.08
C -2.44 2.14 -0.28
O -3.15 1.04 -2.27
O -0.90 -0.80 -0.46
C 0.17 -1.45 -1.12
C 1.48 -0.85 -0.70
C 1.62 0.13 0.19
C 2.92 0.73 0.58
C 3.26 0.86 2.09
C 3.93 2.22 1.78
C 3.09 2.27 0.49
H -2.84 -4.73 -0.28
H -2.79 -3.80 -1.87
H -2.25 -2.70 0.94
H -2.24 -1.46 -1.88
H -3.10 -0.20 0.74
H -4.19 -0.69 -0.57
H -1.49 1.86 0.18
H -2.31 3.01 -0.92
H -3.14 2.37 0.53
H 0.05 -1.36 -2.20
H 0.17 -2.52 -0.89
H 2.35 -1.26 -1.19
H 0.73 0.54 0.67
H 3.74 0.23 0.06
H 2.35 0.99 2.67
H 3.86 0.07 2.54
H 4.99 2.09 1.56
H 3.80 3.02 2.50
H 3.55 2.67 -0.42
H 2.14 2.76 0.65